Conformers (computed, gas phase, atoms numbered as in the SMILES, hydrogens last, ±0.4 kJ/mol)

C/N=C(/CC(N)=O)c1ccc(C#N)cc1

conformer: shape, relative energy (kJ/mol)
1: N2-C3-C4-C5 -76°; C3-C4-C5-N6 69°; C4-C5-N6-H21 -169°; N2-C3-C8-C9 132°, 0.00
2: N2-C3-C4-C5 112°; C3-C4-C5-N6 166°; C4-C5-N6-H21 171°; N2-C3-C8-C9 -76°, 8.23

C/C=C/[C@@H](O)c1ccc(C)cc1

1: C2-C3-C4-O5 117°; C3-C4-O5-H19 -48°; C3-C4-C6-C7 81°, 0.00
2: C2-C3-C4-O5 -135°; C3-C4-O5-H19 -180°; C3-C4-C6-C7 107°, 1.76
3: C2-C3-C4-O5 123°; C3-C4-O5-H19 169°; C3-C4-C6-C7 -78°, 1.87
4: C2-C3-C4-O5 123°; C3-C4-O5-H19 169°; C3-C4-C6-C7 -73°, 1.93
5: C2-C3-C4-O5 -121°; C3-C4-O5-H19 42°; C3-C4-C6-C7 82°, 4.18